## Conformers of C(#C[C@H]1COCC[C@H]2c3conc3C[C@@H]12)c1ncon1, calculated (gas phase, atoms numbered as in the SMILES, hydrogens last, ±0.1 kcal/mol)

conformer: shape; ΔE (kcal/mol)
- 1: differs in other angles; 0.00
- 2: differs in other angles; 0.00
- 3: differs in other angles; 0.97
- 4: differs in other angles; 1.19
- 5: differs in other angles; 2.61